Computed geometry (gas phase, Å, at the energy minimum):

22
C10H8F4
H -0.9710 0.8346 1.1360
F -0.1335 -0.8587 2.9658
H -2.6742 0.5040 1.4575
C 2.3629 1.3106 -1.7897
C 0.3923 -0.0062 -2.3041
H -2.4343 -1.8431 0.6364
H -0.3105 -0.3577 -3.0462
H 1.1569 -0.2145 0.9894
C 1.2135 0.0996 -0.0423
C -1.6648 -1.0980 0.4799
C 0.2676 -0.3666 -0.9591
H -1.0160 -2.1046 -1.2121
C 1.4264 0.8258 -2.6852
C -1.3612 -0.3368 2.8456
F -2.2232 -1.2507 3.3093
C -1.6776 0.0614 1.4275
F -1.4220 0.7179 3.6666
C 2.2479 0.9311 -0.4579
C -0.8409 -1.2551 -0.5621
H 3.1578 1.9527 -2.1372
H 2.9765 1.2791 0.2600
F 1.5273 1.1751 -3.9781

Structure: Fc1cccc(/C=C\CC(F)(F)F)c1

23
C11H9NO2
C 3.4812 -2.6826 0.5636
C -0.3911 0.8540 -0.0071
C 1.1095 -1.1632 0.0944
O -3.0184 3.3259 -0.3798
H -3.0087 4.2727 -0.1934
C -2.4554 -0.7200 -1.0018
C -0.1706 -0.5097 -0.2044
N 3.4957 -3.7723 0.1789
C 2.1317 -0.6121 0.7527
H -3.2508 -1.3393 -1.3901
H -3.6229 1.0870 -1.0167
O -0.9241 3.6037 0.3581
H -1.0583 -2.3410 -0.8770
H 3.6250 -1.3110 2.1188
C -1.2185 -1.2836 -0.7122
H 4.2617 -0.7550 0.5879
C 3.4352 -1.3030 1.0440
C -2.6686 0.6353 -0.7947
C -1.6270 1.4195 -0.2970
H 2.0694 0.4013 1.1289
H 1.2037 -2.1876 -0.2503
C -1.7869 2.8762 -0.0653
H 0.3883 1.5047 0.3624

Structure: N#CC/C=C/c1cccc(C(=O)O)c1